## Deprotonation enthalpies, calculated (gas phase, 298.15 K, ±0.4 kcal/mol)

### C#CBC

ion formed,atom,deprotonation enthalpy (kcal/mol)
[C-]#CBC,C,367.7

### C#CBCC#N

ion formed,atom,deprotonation enthalpy (kcal/mol)
C#CB[CH-]C#N,C,327.4
[C-]#CBCC#N,C,354.9

### C#CBCCC=C

ion formed,atom,deprotonation enthalpy (kcal/mol)
[C-]#CBCCC=C,C,363.9